Computed conformers of C(=N\Cc1cccs1)/Oc1ccccc1 (isolated molecules, atoms numbered as in the SMILES, hydrogens last, from a machine-learned potential, ±0.4 kJ/mol)

conformer: shape, energy above the lowest (kJ/mol)
1: C1-N2-C3-C4 118°; N2-C3-C4-C5 -145°; N2-C1-O9-C10 4°; C1-O9-C10-C11 -120°, 0.00
2: C1-N2-C3-C4 116°; N2-C3-C4-C5 -144°; N2-C1-O9-C10 4°; C1-O9-C10-C11 -127°, 0.15
3: C1-N2-C3-C4 -115°; N2-C3-C4-C5 -140°; N2-C1-O9-C10 -5°; C1-O9-C10-C11 120°, 1.10
4: C1-N2-C3-C4 -123°; N2-C3-C4-C5 -18°; N2-C1-O9-C10 -6°; C1-O9-C10-C11 -71°, 1.94
5: C1-N2-C3-C4 119°; N2-C3-C4-C5 55°; N2-C1-O9-C10 6°; C1-O9-C10-C11 -120°, 4.10